Conformers of CS(=O)(=O)[C@@H]1C[C@H](C(N)=O)CO1, calculated (isolated molecules, atoms numbered as in the SMILES, hydrogens last, machine-learned potential, ±0.004 eV)

conformer,shape,energy above the lowest (eV)
1,C1-S2-C5-C6 171°; C6-C7-C8-N9 -57°; C7-C8-N9-H20 1°; hydrogen bond N9-H···O4 2.02 Å,0.000
2,C1-S2-C5-C6 169°; C6-C7-C8-N9 -36°; C7-C8-N9-H20 0°; hydrogen bond N9-H···O4 1.96 Å,0.078
3,C1-S2-C5-C6 174°; C6-C7-C8-N9 37°; C7-C8-N9-H20 -13°,0.163
4,C1-S2-C5-C6 -70°; C6-C7-C8-N9 -55°; C7-C8-N9-H20 -176°; hydrogen bond N9-H···O3 2.00 Å,0.189
5,C1-S2-C5-C6 125°; C6-C7-C8-N9 71°; C7-C8-N9-H20 -166°,0.203